Interaction energies (calculated, gas phase, molecules kept rigid in the shapes that they have in contact, zero with the same shapes far apart, from a machine-learned potential, ±0.1 kcal/mol):

CNC(=O)CS and c1cnc[nH]1, O···H

| distance (Å) | interaction energy (kcal/mol) |
| --- | --- |
| 1.47 | -3.9 |
| 1.67 | -8.6 |
| 1.87 | -9.6 |
| 2.07 | -9.0 |
| 2.27 | -7.9 |
| 2.57 | -6.2 |
| 2.87 | -4.7 |
| 3.37 | -3.0 |
| 3.87 | -2.0 |
| 4.87 | -1.0 |
| 5.87 | -0.6 |
| 7.87 | -0.2 |

C#CCB(C)C and hydrogen cyanide, C#N, B···C

| distance (Å) | interaction energy (kcal/mol) |
| --- | --- |
| 2.98 | -3.3 |
| 3.18 | -4.6 |
| 3.38 | -4.9 |
| 3.58 | -4.7 |
| 3.78 | -4.3 |
| 4.08 | -3.5 |
| 4.38 | -2.8 |
| 4.88 | -1.8 |
| 5.38 | -1.2 |
| 6.38 | -0.5 |
| 7.38 | -0.3 |
| 9.38 | -0.1 |

ClN1CC1 and acetaldehyde, CC=O, N···C

| distance (Å) | interaction energy (kcal/mol) |
| --- | --- |
| 2.44 | -2.9 |
| 2.64 | -5.2 |
| 2.84 | -5.8 |
| 3.04 | -5.5 |
| 3.24 | -4.8 |
| 3.54 | -3.8 |
| 3.84 | -2.9 |
| 4.34 | -1.8 |
| 4.84 | -1.2 |
| 5.84 | -0.6 |
| 6.84 | -0.3 |
| 8.84 | -0.1 |

hydrogen bromide, Br and chloromethane, CCl, Br···Cl

| distance (Å) | interaction energy (kcal/mol) |
| --- | --- |
| 3.39 | -1.2 |
| 3.59 | -2.9 |
| 3.79 | -3.2 |
| 3.99 | -3.0 |
| 4.19 | -2.6 |
| 4.49 | -2.0 |
| 4.79 | -1.4 |
| 5.29 | -0.8 |
| 5.79 | -0.5 |
| 6.79 | -0.2 |
| 7.79 | -0.1 |
| 9.79 | 0.0 |

acetamide, CC(N)=O and chlorine, ClCl, O···Cl

| distance (Å) | interaction energy (kcal/mol) |
| --- | --- |
| 2.20 | -2.0 |
| 2.40 | -4.9 |
| 2.60 | -5.5 |
| 2.80 | -5.2 |
| 3.00 | -4.4 |
| 3.30 | -3.3 |
| 3.60 | -2.3 |
| 4.10 | -1.3 |
| 4.60 | -0.7 |
| 5.60 | -0.2 |
| 6.60 | -0.1 |
| 8.60 | 0.0 |

hydrogen fluoride, F and hydrogen cyanide, C#N, H···N

| distance (Å) | interaction energy (kcal/mol) |
| --- | --- |
| 1.45 | -1.9 |
| 1.65 | -6.5 |
| 1.85 | -7.5 |
| 2.05 | -7.0 |
| 2.25 | -6.1 |
| 2.55 | -4.6 |
| 2.85 | -3.5 |
| 3.35 | -2.2 |
| 3.85 | -1.5 |
| 4.85 | -0.8 |
| 5.85 | -0.5 |
| 7.85 | -0.2 |